## Calculated geometry (gas phase, Å, at the energy minimum)

34
C8H15BF2N4O4
B 0.765 0.806 2.034
H -1.230 2.253 0.351
F -2.209 -0.433 -2.918
C -0.599 -0.065 -1.221
H -0.890 -2.122 -1.018
C -1.697 0.185 -0.175
O -0.222 0.434 2.959
C -2.088 1.637 0.077
C 1.469 -0.337 1.216
N 1.693 -2.785 -0.668
H -0.300 -0.040 -3.364
N 0.661 0.651 -1.030
H -1.351 -0.280 0.749
H -2.578 -0.378 -0.489
F -1.338 1.565 -2.789
O 1.146 2.078 1.831
H 0.546 1.578 -0.647
H 0.670 2.683 2.418
H 2.447 -0.553 1.664
N -0.159 -1.455 -1.226
O 0.719 -1.578 1.060
H 2.381 -2.957 0.050
H -1.622 0.819 4.343
H 1.625 -3.051 -2.616
H -2.557 2.090 -0.792
C -0.885 1.322 3.713
O -0.711 2.513 3.715
C -1.061 0.243 -2.640
N 2.330 -2.804 -1.937
C 0.968 -1.592 -0.369
H 2.617 -0.059 -0.686
H -2.796 1.687 0.905
C 1.602 -0.184 -0.314
H 2.654 -1.872 -2.183

Structure: CC[C@@]1(C(F)F)N[C@H]2[C@@H](B(O)OC=O)O[C@@]2(NN)N1